Bond lengths and angles, calculated (isolated molecules, atoms numbered as in the SMILES, hydrogens last):

CC(C)(C)[C@H]1CCN(N)C(=O)C1

bond: length (Å)
- C1-C2: 1.530
- C2-C3: 1.528
- C2-C4: 1.530
- C2-C5: 1.547
- C5-C6: 1.525
- C6-C7: 1.515
- C7-N8: 1.453
- N8-N9: 1.414
- N8-C10: 1.361
- C10=O11: 1.224
- C10-C12: 1.514
- C12-C5: 1.527

angle: value (degrees)
- C1-C2-C3: 108.8
- C1-C2-C4: 107.8
- C1-C2-C5: 109.3
- C3-C2-C4: 108.9
- C3-C2-C5: 112.2
- C4-C2-C5: 109.8
- C2-C5-C6: 114.4
- C2-C5-C12: 113.7
- C6-C5-C12: 107.3
- C5-C6-C7: 110.2
- C6-C7-N8: 111.2
- C7-N8-N9: 113.7
- C7-N8-C10: 124.6
- N9-N8-C10: 117.3

O=C(/C=C/[C@H]1CO1)OCC(F)F

bond: length (Å)
- O1=C2: 1.206
- C2-C3: 1.474
- C3=C4: 1.334
- C4-C5: 1.474
- C5-C6: 1.470
- C6-O7: 1.426
- C2-O8: 1.351
- O8-C9: 1.425
- C9-C10: 1.509
- C10-F11: 1.357
- C10-F12: 1.356
- O7-C5: 1.423

angle: value (degrees)
- O1-C2-C3: 126.2
- O1-C2-O8: 123.2
- C3-C2-O8: 110.6
- C2-C3-C4: 119.8
- C3-C4-C5: 123.3
- C4-C5-C6: 120.8
- C4-C5-O7: 116.7
- C6-C5-O7: 59.0
- C5-C6-O7: 58.9
- C6-O7-C5: 62.1
- C2-O8-C9: 115.2
- O8-C9-C10: 110.9
- C9-C10-F11: 107.9
- C9-C10-F12: 109.9

CS(=O)(=O)/C=C/c1cccc(Cl)c1

bond: length (Å)
- C1-S2: 1.766
- S2=O3: 1.433
- S2=O4: 1.433
- S2-C5: 1.752
- C5=C6: 1.336
- C6-C7: 1.465
- C7:C8: 1.396
- C8:C9: 1.390
- C9:C10: 1.388
- C10:C11: 1.392
- C11-Cl12: 1.730
- C11:C13: 1.384
- C13:C7: 1.399

angle: value (degrees)
- C1-S2-O3: 107.9
- C1-S2-O4: 107.6
- C1-S2-C5: 103.5
- O3-S2-O4: 120.6
- O3-S2-C5: 108.6
- O4-S2-C5: 107.4
- S2-C5-C6: 119.8
- C5-C6-C7: 126.4
- C6-C7-C8: 118.5
- C6-C7-C13: 122.4
- C8-C7-C13: 119.1
- C7-C8-C9: 120.6
- C8-C9-C10: 120.3
- C9-C10-C11: 118.8

COc1c(-c2ccccc2)cccc1[N+](=O)[O-]

bond: length (Å)
- C1-O2: 1.431
- O2-C3: 1.360
- C3:C4: 1.404
- C4-C5: 1.481
- C5:C6: 1.397
- C6:C7: 1.390
- C7:C8: 1.390
- C8:C9: 1.391
- C9:C10: 1.389
- C4:C11: 1.397
- C11:C12: 1.389
- C12:C13: 1.386
- C13:C14: 1.385
- C14-N15: 1.463
- N15=O16: 1.223
- N15-O17: 1.221
- C14:C3: 1.394
- C10:C5: 1.397

angle: value (degrees)
- C1-O2-C3: 114.1
- O2-C3-C4: 121.6
- O2-C3-C14: 119.8
- C4-C3-C14: 118.5
- C3-C4-C5: 121.6
- C3-C4-C11: 118.6
- C5-C4-C11: 119.8
- C4-C5-C6: 119.7
- C4-C5-C10: 121.3
- C6-C5-C10: 119.0
- C5-C6-C7: 120.6
- C6-C7-C8: 120.0
- C7-C8-C9: 119.7
- C8-C9-C10: 120.4